Enthalpies of isomers (computed, gas phase, 298.15 K):

**C7H9NO4 (±0.2 kcal/mol)**

isomer: ΔH relative to the lowest isomer listed (kcal/mol)
- C=C[C@@H](O/C=C/C(=O)O)C(N)=O: 0.0
- C=C[C@@H](O/C=C\C(=O)O)C(N)=O: 0.2

**C14H16O (±0.2 kcal/mol)**

- OCC/C=C/C=C/C=C/c1ccccc1: 0.0
- OCC/C=C/C=C\C=C\c1ccccc1: 1.4
- OCC/C=C/C=C/C=C\c1ccccc1: 3.8
- OCC/C=C/C=C\C=C/c1ccccc1: 3.9

**C12H22N2S2 (±0.3 kcal/mol)**

- CS[C@@]12C[C@@H]3CCCC[C@H]3N[C@H]1CSCN2: 0.0
- CS[C@@]12C[C@@H]3CCCC[C@H]3N[C@@H]1CSCN2: 3.1
- CS[C@@]12C[C@@H]3CCCC[C@@H]3N[C@@H]1CSCN2: 7.8
- CS[C@@]12C[C@@H]3CCCC[C@@H]3N[C@H]1CSCN2: 8.8

**C10H17ClOSi (±0.6 kcal/mol)**

- C[Si](C)(C)[C@@H](Cl)CCc1ccco1: 0.0
- C[Si](C)(C)CC[C@@H](Cl)c1ccco1: 1.4

**C5H5ClN4O3 (±0.6 kcal/mol)**

- COC(=O)n1nnc(/C=N/O)c1Cl: 0.0
- O=[N+]([O-])[C@@H](O)Cc1ncc(Cl)nn1: 20.3

**C12H11ClO3 (±0.3 kcal/mol)**

- O=C(O)CCC(=O)/C=C/c1ccc(Cl)cc1: 0.0
- O=C(O)CCC(=O)/C=C\c1ccc(Cl)cc1: 3.6

**C17H32N2OSi (±0.3 kcal/mol)**

- C[Si](C)(C)[C@@H]1CCCN[C@@H]1/C=N/[C@@H]1CC[C@H]2OCCC[C@H]12: 0.0
- C[Si](C)(C)[C@@H]1CCCN[C@H]1/C=N/[C@@H]1CC[C@@H]2OCCC[C@H]21: 0.5
- C[Si](C)(C)[C@@H]1CCCN[C@@H]1/C=N/[C@@H]1CC[C@@H]2OCCC[C@H]21: 0.7
- C[Si](C)(C)[C@@H]1CCCN[C@@H]1/C=N/[C@@H]1CC[C@@H]2OCCC[C@@H]21: 3.2

**C15H21FN2O2 (±0.3 kcal/mol)**

- CN(c1cc(F)ccc1O)[C@@H]1CNC[C@H]2CCOC[C@H]21: 0.0
- CN(c1cc(F)ccc1O)[C@@H]1CNC[C@@H]2CCOC[C@@H]21: 1.0
- CN(c1cc(F)ccc1O)[C@@H]1CNC[C@H]2CCOC[C@@H]21: 2.4
- CN(c1cc(F)ccc1O)[C@@H]1CNC[C@@H]2CCOC[C@H]21: 5.6